Calculated bond dissociation enthalpy by substituent (gas phase, 298.15 K, from a machine-learned potential, ±2 kJ/mol):

substituent: molecule | product | bond dissociation enthalpy (kJ/mol)
- trifluoromethyl: Cc1ccc(-c2cccc(CC(F)(F)F)c2)cc1 | Cc1ccc(-c2cc[c]c(CC(F)(F)F)c2)cc1 + [H] | 474.3
- methoxycarbonyl: COC(=O)Cc1cccc(-c2ccc(C)cc2)c1 | COC(=O)Cc1[c]ccc(-c2ccc(C)cc2)c1 + [H] | 473.9
- H: Cc1ccc(-c2cccc(C)c2)cc1 | Cc1[c]ccc(-c2ccc(C)cc2)c1 + [H] | 472.0
- cyano: Cc1ccc(-c2cccc(CC#N)c2)cc1 | Cc1ccc(-c2cc[c]c(CC#N)c2)cc1 + [H] | 476.2
- bromo: Cc1ccc(-c2cccc(CBr)c2)cc1 | Cc1ccc(-c2cc[c]c(CBr)c2)cc1 + [H] | 474.6
- fluoromethyl: Cc1ccc(-c2cccc(CCF)c2)cc1 | Cc1ccc(-c2cc[c]c(CCF)c2)cc1 + [H] | 472.8

- methoxy: COC(=N)CC(F)(F)F | CO[C]=N + [CH2]C(F)(F)F | 395.0
- amino: N=C(N)CC(F)(F)F | N=[C]N + [CH2]C(F)(F)F | 379.8
- trifluoromethyl: N=C(CC(F)(F)F)C(F)(F)F | N=[C]C(F)(F)F + [CH2]C(F)(F)F | 381.1
- benzyl: N=C(Cc1ccccc1)CC(F)(F)F | N=[C]Cc1ccccc1 + [CH2]C(F)(F)F | 380.9
- hydroxy: N=C(O)CC(F)(F)F | N=[C]O + [CH2]C(F)(F)F | 395.8
- bromo: N=C(Br)CC(F)(F)F | N=[C]Br + [CH2]C(F)(F)F | 373.9
- H: N=CCC(F)(F)F | [CH]=N + [CH2]C(F)(F)F | 372.8

- amino: COP(=O)(OC)OCC(=O)NCN | COP(=O)(OC)OCC(=O)[N]CN + [H] | 468.4
- nitro: COP(=O)(OC)OCC(=O)NC[N+](=O)[O-] | COP(=O)(OC)OCC(=O)[N]C[N+](=O)[O-] + [H] | 473.7
- trifluoromethyl: COP(=O)(OC)OCC(=O)NCC(F)(F)F | COP(=O)(OC)OCC(=O)[N]CC(F)(F)F + [H] | 474.6
- methyl: CCNC(=O)COP(=O)(OC)OC | CC[N]C(=O)COP(=O)(OC)OC + [H] | 461.6
- H: CNC(=O)COP(=O)(OC)OC | C[N]C(=O)COP(=O)(OC)OC + [H] | 457.2
- chloro: COP(=O)(OC)OCC(=O)NCCl | COP(=O)(OC)OCC(=O)[N]CCl + [H] | 462.6
- bromo: COP(=O)(OC)OCC(=O)NCBr | COP(=O)(OC)OCC(=O)[N]CBr + [H] | 474.9
- methoxycarbonyl: COC(=O)CNC(=O)COP(=O)(OC)OC | COC(=O)C[N]C(=O)COP(=O)(OC)OC + [H] | 464.1